A distorted molecule, calculated forces (eV/Å, ±0.009) and positions (Å). Atoms in the order of the SMILES, hydrogens last

[SiH3]C#CCc1ccco1:

Energy above the relaxed shape: 4.48 eV

Si1: force (-2.85, 3.69, -1.15); at (-1.13, 3.64, 0.24)
C2: force (1.33, -8.88, -1.90); at (-1.06, 2.02, -0.34)
C3: force (-0.59, 6.74, 0.07); at (-0.91, 0.74, -0.61)
C4: force (0.09, -2.13, 0.47); at (-0.67, -0.56, -1.24)
C5: force (-6.26, 6.29, -13.40); at (0.34, -1.35, -0.28)
C6: force (-11.47, 2.06, 15.78); at (0.40, -1.58, 0.88)
C7: force (10.36, -7.42, 3.53); at (1.44, -2.17, 1.23)
C8: force (2.88, 0.19, -1.82); at (2.15, -2.35, 0.08)
O9: force (4.87, -2.49, -4.01); at (1.41, -1.66, -0.84)
H10: force (0.13, -0.66, 0.39); at (-0.18, 4.65, -0.32)
H11: force (1.63, -0.76, 0.32); at (-2.56, 4.26, -0.27)
H12: force (0.50, -0.07, 1.22); at (-1.45, 3.74, 1.62)
H13: force (-0.39, 0.79, 1.70); at (-0.23, -0.61, -2.30)
H14: force (1.29, 0.60, 0.51); at (-1.67, -1.11, -1.36)
H15: force (1.37, 0.08, -2.67); at (-0.40, -1.42, 1.77)
H16: force (-0.50, 1.22, -0.78); at (1.72, -2.75, 2.15)
H17: force (-2.39, 0.77, 1.72); at (3.16, -2.74, -0.40)

Bond to hydrogen, length, relaxed length, force on H away from its neighbour:
Si1–H10 1.50 1.48 -0.51
Si1–H11 1.64 1.48 -1.81
Si1–H12 1.42 1.47 1.07
C4–H13 1.15 1.09 -1.75
C4–H14 1.15 1.08 -1.47
C6–H15 1.21 1.08 -2.87
C7–H16 1.12 1.07 -1.39
C8–H17 1.18 1.08 -2.99